## Computed geometry (gas phase, Å, at the energy minimum)

### OC[C@@H]1CCC[C@H](Cl)CN1, C7H14ClNO

24
OC[C@@H]1CCC[C@H](Cl)CN1 C7H14ClNO
H 1.4315 -1.3870 2.0902
C 0.0359 -1.3539 0.4624
H 2.0545 -0.6002 0.6595
H -0.1676 0.4896 2.4592
H -1.3462 1.0965 0.1692
C 1.1580 -0.7147 1.2763
H 1.0786 0.7783 -1.4350
H -2.2021 -0.8474 -1.0256
C 0.7644 0.6213 1.9041
H 0.7367 -1.3643 -1.5647
H -0.6334 2.4319 -0.7122
H -0.9165 -1.1720 0.9702
H 0.1626 -2.4378 0.4401
H 1.5202 0.9300 2.6266
C -0.4062 1.4825 -0.2282
O -1.4599 -0.9250 -2.9578
C 0.5704 1.7538 0.9132
H -1.0881 -0.0347 -2.9846
N 0.1175 0.5576 -1.2212
C -1.3835 -1.2980 -1.6018
H 1.5288 2.0508 0.4848
H -1.4974 -2.3805 -1.5504
C -0.0541 -0.8789 -0.9881
Cl -0.0041 3.2024 1.8140

Rotational constants (GHz): 1.996, 0.632, 0.519

### COc1ncc2c(n1)[C@@](C=O)([N+](=O)[O-])CC2, C9H9N3O4

25
COc1ncc2c(n1)[C@@](C=O)([N+](=O)[O-])CC2 C9H9N3O4
O 1.1482 3.0598 -0.2349
C -1.9801 -1.1345 -0.9903
C -0.7950 -0.4590 -1.2716
H 0.6473 1.9054 -2.2275
N 2.3633 -0.2012 -0.3166
O 3.3717 0.3408 0.1092
H 0.3804 -1.0269 -2.9634
C -1.6032 -0.8699 1.2341
H -0.7308 0.2974 -3.3051
N -0.4531 -0.2119 1.0981
C -0.0909 -0.0302 -0.1689
H 1.6761 1.8284 1.2727
H -2.6195 -1.5237 -1.7733
H -1.1518 0.4190 3.5193
O -2.0683 -1.1136 2.4559
C -0.0779 -0.1297 -2.5462
O 2.2540 -1.3802 -0.6004
H 1.9404 0.7755 -2.6152
H -1.8050 -0.9653 4.4369
N -2.3893 -1.3380 0.2556
H -0.2832 -1.1265 3.5183
C -1.2661 -0.6620 3.5469
C 0.9952 0.8830 -2.0884
C 1.3694 1.9734 0.2291
C 1.1684 0.6900 -0.5747

Rotational constants (GHz): 0.802, 0.439, 0.380